# Bond lengths and angles (computed, gas phase, atoms numbered as in the SMILES, hydrogens last)

## CC(C)c1cccc(OCN)c1

| bond | length (Å) |
| --- | --- |
| C1-C2 | 1.528 |
| C2-C3 | 1.528 |
| C2-C4 | 1.512 |
| C4:C5 | 1.388 |
| C5:C6 | 1.395 |
| C6:C7 | 1.382 |
| C7:C8 | 1.398 |
| C8-O9 | 1.362 |
| O9-C10 | 1.433 |
| C10-N11 | 1.420 |
| C8:C12 | 1.392 |
| C12:C4 | 1.401 |

| angle | value (degrees) |
| --- | --- |
| C1-C2-C3 | 110.6 |
| C1-C2-C4 | 111.6 |
| C3-C2-C4 | 111.6 |
| C2-C4-C5 | 120.5 |
| C2-C4-C12 | 120.3 |
| C5-C4-C12 | 119.3 |
| C4-C5-C6 | 120.3 |
| C5-C6-C7 | 120.6 |
| C6-C7-C8 | 119.5 |
| C7-C8-O9 | 115.7 |
| C7-C8-C12 | 120.1 |
| O9-C8-C12 | 124.2 |
| C8-O9-C10 | 117.4 |
| O9-C10-N11 | 110.7 |

## CCCOc1cccc(Br)c1

| bond | length (Å) |
| --- | --- |
| C1-C2 | 1.521 |
| C2-C3 | 1.511 |
| C3-O4 | 1.422 |
| O4-C5 | 1.355 |
| C5:C6 | 1.397 |
| C6:C7 | 1.383 |
| C7:C8 | 1.395 |
| C8:C9 | 1.382 |
| C9-Br10 | 1.892 |
| C9:C11 | 1.392 |
| C11:C5 | 1.393 |

| angle | value (degrees) |
| --- | --- |
| C1-C2-C3 | 112.6 |
| C2-C3-O4 | 107.7 |
| C3-O4-C5 | 117.6 |
| O4-C5-C6 | 115.9 |
| O4-C5-C11 | 123.9 |
| C6-C5-C11 | 120.2 |
| C5-C6-C7 | 119.9 |
| C6-C7-C8 | 121.0 |
| C7-C8-C9 | 118.0 |
| C8-C9-Br10 | 119.3 |
| C8-C9-C11 | 122.5 |
| Br10-C9-C11 | 118.2 |
| C9-C11-C5 | 118.4 |